Geometry and vibrations, computed (isolated molecules, Å, at the energy minimum)

CCc1cncc(N(C)[C@]23NCC[C@H]2CSC[C@H]3/C=N/O)c1, C16H24N4OS:

46
C16H24N4OS
C 1.491 -1.453 -3.640
C 1.156 -2.713 -2.845
C 1.319 -2.517 -1.363
C 2.269 -3.219 -0.633
N 2.461 -3.067 0.683
C 1.702 -2.179 1.312
C 0.704 -1.415 0.691
N -0.027 -0.510 1.509
C -1.025 -1.196 2.320
C -0.434 0.783 0.905
N 0.639 1.349 0.117
C 1.733 1.666 1.038
C 1.004 2.086 2.327
C -0.487 1.821 2.050
C -1.186 3.097 1.603
S -2.965 2.880 1.309
C -2.977 1.122 0.873
C -1.753 0.672 0.072
C -1.662 1.395 -1.234
N -1.625 0.700 -2.301
O -1.527 1.530 -3.431
C 0.514 -1.607 -0.675
H 2.524 -1.151 -3.468
H 1.359 -1.621 -4.708
H 0.845 -0.625 -3.346
H 1.795 -3.537 -3.167
H 0.127 -3.010 -3.056
H 2.911 -3.938 -1.129
H 1.880 -2.042 2.372
H -1.431 -0.524 3.073
H -1.855 -1.600 1.727
H -0.552 -2.028 2.836
H 0.928 0.763 -0.654
H 2.342 2.464 0.618
H 2.378 0.804 1.229
H 1.170 3.137 2.562
H 1.348 1.496 3.172
H -0.993 1.428 2.930
H -1.102 3.855 2.380
H -0.705 3.475 0.702
H -3.881 0.967 0.285
H -3.064 0.524 1.778
H -1.909 -0.380 -0.167
H -1.633 2.479 -1.273
H -1.561 0.902 -4.156
H -0.244 -1.063 -1.224

Vibrational wavenumbers, cm⁻¹: 34, 43, 50, 55, 69, 92, 109, 134, 152, 162, 176, 178, 193, 213, 229, 251, 265, 282, 284, 304, 329, 346, 364, 374, 383, 388, 411, 457, 490, 529, 545, 559, 591, 634, 643, 667, 684, 723, 738, 744, 762, 785, 793, 817, 833, 889, 907, 913, 930, 948, 962, 964, 966, 976, 987, 1003, 1025, 1028, 1040, 1059, 1083, 1086, 1098, 1101, 1122, 1135, 1141, 1151, 1170, 1175, 1194, 1215, 1236, 1238, 1249, 1254, 1257, 1264, 1277, 1280, 1294, 1297, 1322, 1328, 1332, 1346, 1358, 1363, 1376, 1380, 1414, 1444, 1457, 1461, 1469, 1477, 1485, 1487, 1495, 1497, 1504, 1508, 1515, 1521, 1534, 1618, 1635, 1695, 2972, 3018, 3034, 3038, 3055, 3062, 3067, 3071, 3081, 3086, 3089, 3098, 3113, 3113, 3116, 3117, 3125, 3136, 3152, 3157, 3162, 3178, 3554, 3840
Zero-point energy: 246.2 kcal/mol
Entropy at 298.15 K (vibrations below 60 cm^-1 counted as 60): 630.1 J/(mol K)
Rotational constants (GHz): 0.393, 0.214, 0.168

CCc1cncnc1/C=C/[C@H]1CC[C@@H](C)CN[C@@H]1C(F)(F)F, C16H22F3N3:

44
C16H22F3N3
C 3.348 2.110 -2.460
C 2.081 2.310 -3.290
C 1.490 1.008 -3.750
C 1.682 0.564 -5.054
N 1.230 -0.599 -5.518
C 0.559 -1.336 -4.631
N 0.297 -1.028 -3.369
C 0.761 0.148 -2.915
C 0.481 0.491 -1.516
C -0.066 -0.363 -0.647
C -0.379 -0.014 0.775
C -1.908 -0.028 0.961
C -2.384 0.631 2.257
C -2.471 -0.305 3.465
C -3.781 -1.085 3.477
C -1.303 -1.286 3.518
N -0.020 -0.691 3.141
C 0.347 -0.949 1.757
C 1.860 -0.804 1.625
F 2.309 -1.350 0.493
F 2.497 -1.428 2.631
F 2.263 0.470 1.644
H 4.110 1.598 -3.047
H 3.148 1.503 -1.577
H 3.754 3.066 -2.132
H 1.345 2.875 -2.717
H 2.313 2.913 -4.169
H 2.228 1.184 -5.758
H 0.184 -2.289 -4.982
H 0.763 1.481 -1.180
H -0.325 -1.359 -0.993
H -0.034 1.002 0.981
H -2.324 0.515 0.112
H -2.283 -1.053 0.874
H -1.711 1.457 2.488
H -3.371 1.068 2.095
H -2.429 0.316 4.363
H -3.900 -1.653 2.553
H -4.633 -0.414 3.571
H -3.815 -1.792 4.307
H -1.217 -1.673 4.534
H -1.529 -2.149 2.875
H 0.700 -1.069 3.738
H 0.134 -1.991 1.469

Vibrational wavenumbers, cm⁻¹: 12, 24, 40, 54, 70, 74, 96, 112, 128, 139, 176, 205, 218, 232, 236, 243, 274, 293, 307, 326, 336, 352, 363, 410, 422, 442, 464, 494, 506, 541, 554, 562, 578, 595, 607, 656, 711, 754, 789, 792, 798, 821, 846, 856, 884, 899, 934, 947, 949, 958, 984, 1002, 1007, 1012, 1036, 1054, 1076, 1093, 1094, 1114, 1119, 1136, 1150, 1167, 1181, 1186, 1210, 1213, 1216, 1222, 1243, 1267, 1278, 1293, 1298, 1317, 1322, 1331, 1334, 1341, 1360, 1369, 1371, 1382, 1396, 1399, 1405, 1415, 1418, 1428, 1434, 1482, 1489, 1493, 1501, 1503, 1505, 1506, 1511, 1517, 1530, 1589, 1621, 1704, 2948, 2959, 3024, 3027, 3033, 3040, 3042, 3046, 3057, 3075, 3080, 3084, 3085, 3097, 3114, 3120, 3122, 3152, 3156, 3180, 3186, 3568
Zero-point energy: 231.4 kcal/mol
Entropy at 298.15 K (vibrations below 60 cm^-1 counted as 60): 627.9 J/(mol K)
Rotational constants (GHz): 0.456, 0.147, 0.129

CCc1cncnc1/C=C\[C@H]1CC[C@@H](C)CN[C@H]1C(F)(F)F, C16H22F3N3:

44
C16H22F3N3
C 2.058 -4.205 -1.000
C 0.627 -4.584 -0.619
C -0.393 -3.691 -1.267
C -1.144 -4.148 -2.342
N -2.030 -3.401 -3.003
C -2.157 -2.154 -2.555
N -1.517 -1.598 -1.531
C -0.623 -2.360 -0.878
C 0.091 -1.782 0.266
C 0.309 -0.485 0.532
C -0.125 0.704 -0.270
C -1.470 1.240 0.250
C -1.449 1.968 1.595
C -0.827 3.367 1.526
C -1.399 4.285 2.600
C 0.701 3.366 1.645
N 1.324 2.160 1.113
C 0.943 1.812 -0.248
C 2.178 1.423 -1.036
F 1.873 1.029 -2.274
F 2.870 0.433 -0.458
F 3.022 2.463 -1.149
H 2.279 -3.176 -0.718
H 2.200 -4.294 -2.076
H 2.776 -4.857 -0.505
H 0.429 -5.612 -0.925
H 0.514 -4.559 0.466
H -1.025 -5.169 -2.687
H -2.866 -1.524 -3.075
H 0.510 -2.500 0.958
H 0.865 -0.253 1.432
H -0.294 0.401 -1.301
H -1.876 1.924 -0.502
H -2.150 0.390 0.294
H -0.943 1.371 2.357
H -2.485 2.079 1.921
H -1.095 3.790 0.552
H -2.468 4.437 2.454
H -0.913 5.261 2.589
H -1.251 3.847 3.588
H 0.971 3.413 2.702
H 1.084 4.279 1.170
H 2.327 2.233 1.203
H 0.546 2.679 -0.790

Vibrational wavenumbers, cm⁻¹: 10, 28, 43, 60, 75, 76, 99, 106, 128, 144, 183, 203, 214, 234, 238, 248, 270, 290, 299, 319, 338, 365, 380, 403, 426, 457, 478, 500, 512, 528, 544, 575, 593, 618, 647, 677, 736, 748, 751, 779, 796, 810, 844, 866, 876, 902, 919, 924, 946, 957, 960, 985, 1002, 1005, 1026, 1062, 1078, 1083, 1095, 1103, 1113, 1138, 1151, 1156, 1182, 1194, 1203, 1206, 1218, 1227, 1246, 1261, 1277, 1296, 1299, 1301, 1320, 1326, 1334, 1339, 1362, 1366, 1370, 1382, 1390, 1401, 1413, 1416, 1427, 1428, 1451, 1484, 1488, 1495, 1502, 1505, 1506, 1507, 1514, 1518, 1532, 1581, 1621, 1690, 2963, 2998, 3010, 3016, 3027, 3031, 3041, 3046, 3055, 3075, 3083, 3095, 3100, 3106, 3114, 3121, 3124, 3154, 3163, 3183, 3183, 3554
Zero-point energy: 231.5 kcal/mol
Entropy at 298.15 K (vibrations below 60 cm^-1 counted as 60): 625.1 J/(mol K)
Rotational constants (GHz): 0.430, 0.169, 0.144

CCc1cnn(C(=O)N[C@H]2SCO[C@]34NCCC[C@H]3CC[C@H]24)c1, C16H24N4O2S:

47
C16H24N4O2S
C -4.899 -5.700 1.659
C -4.782 -4.803 0.428
C -3.553 -3.954 0.456
C -2.204 -4.375 0.316
N -1.350 -3.371 0.421
N -2.133 -2.287 0.633
C -1.589 -0.989 0.800
O -2.317 -0.039 0.981
N -0.245 -0.979 0.717
C 0.522 0.219 0.934
S 1.647 -0.110 2.332
C 2.836 1.247 1.993
O 2.227 2.282 1.271
C 2.048 1.958 -0.102
N 3.354 1.839 -0.723
C 4.052 3.113 -0.898
C 3.231 4.156 -1.644
C 1.899 4.366 -0.932
C 1.161 3.051 -0.712
C 0.612 2.365 -1.960
C 0.273 0.949 -1.476
C 1.265 0.643 -0.328
C -3.458 -2.601 0.659
H -4.944 -5.101 2.567
H -5.794 -6.318 1.608
H -4.036 -6.361 1.740
H -5.658 -4.158 0.358
H -4.777 -5.420 -0.472
H -1.830 -5.370 0.139
H 0.216 -1.869 0.593
H -0.184 0.995 1.225
H 3.141 1.649 2.955
H 3.694 0.857 1.449
H 3.279 1.343 -1.600
H 4.300 3.489 0.096
H 4.992 2.907 -1.409
H 3.783 5.096 -1.694
H 3.070 3.826 -2.673
H 2.089 4.825 0.041
H 1.263 5.055 -1.492
H 0.332 3.211 -0.016
H -0.253 2.885 -2.369
H 1.372 2.334 -2.743
H -0.746 0.932 -1.085
H 0.323 0.206 -2.269
H 1.964 -0.156 -0.589
H -4.195 -1.835 0.818

Vibrational wavenumbers, cm⁻¹: 19, 20, 33, 37, 46, 62, 98, 136, 140, 166, 173, 186, 190, 198, 249, 262, 285, 297, 313, 354, 357, 369, 398, 430, 456, 468, 479, 512, 542, 562, 580, 605, 620, 626, 655, 676, 689, 713, 726, 751, 762, 788, 800, 838, 851, 872, 876, 889, 893, 921, 935, 943, 969, 985, 989, 998, 1013, 1028, 1030, 1062, 1070, 1084, 1092, 1098, 1101, 1112, 1127, 1133, 1167, 1171, 1188, 1211, 1214, 1220, 1237, 1240, 1247, 1271, 1284, 1290, 1305, 1313, 1315, 1326, 1330, 1348, 1355, 1360, 1362, 1375, 1380, 1395, 1400, 1407, 1411, 1418, 1434, 1454, 1482, 1488, 1496, 1497, 1499, 1500, 1504, 1506, 1514, 1514, 1565, 1628, 1786, 3028, 3030, 3039, 3040, 3043, 3044, 3045, 3050, 3053, 3074, 3074, 3083, 3085, 3099, 3101, 3108, 3113, 3119, 3123, 3146, 3240, 3280, 3543, 3581
Zero-point energy: 252.0 kcal/mol
Entropy at 298.15 K (vibrations below 60 cm^-1 counted as 60): 629.3 J/(mol K)
Rotational constants (GHz): 0.674, 0.103, 0.096